Enthalpies of homolysis (computed, gas phase, 298.15 K, some bonds left out, from a machine-learned potential, ±2 kJ/mol):

**NC(=O)C1CCCC(Cc2ccccc2)N1**

| bond | radicals formed | enthalpy of homolysis (kJ/mol) |
| --- | --- | --- |
| C-H | NC(=O)C1CCCC(Cc2cc[c]cc2)N1 + hydrogen atom ([H]) | 478.6 |
| C-H | NC(=O)C1CCCC(Cc2c[c]ccc2)N1 + hydrogen atom ([H]) | 476.9 |
| C-H | NC(=O)C1CCCC(Cc2[c]cccc2)N1 + hydrogen atom ([H]) | 476.0 |
| N-H | [NH]C(=O)C1CCCC(Cc2ccccc2)N1 + hydrogen atom ([H]) | 475.9 |
| C-C | [CH2]C1CCCC(C(N)=O)N1 + phenyl radical ([c]1ccccc1) | 438.3 |
| C-H | NC(=O)C1[CH]CCC(Cc2ccccc2)N1 + hydrogen atom ([H]) | 424.1 |
| C-H | NC(=O)C1CC[CH]C(Cc2ccccc2)N1 + hydrogen atom ([H]) | 423.4 |
| C-H | NC(=O)C1C[CH]CC(Cc2ccccc2)N1 + hydrogen atom ([H]) | 419.8 |
| C-N | amino radical ([NH2]) + O=[C]C1CCCC(Cc2ccccc2)N1 | 417.4 |
| N-H | NC(=O)C1CCCC(Cc2ccccc2)[N]1 + hydrogen atom ([H]) | 396.6 |
| C-H | NC(=O)C1CCC[C](Cc2ccccc2)N1 + hydrogen atom ([H]) | 382.7 |
| C-H | NC(=O)C1CCCC([CH]c2ccccc2)N1 + hydrogen atom ([H]) | 380.2 |
| C-C | N[C]=O + [CH]1CCCC(Cc2ccccc2)N1 | 343.4 |
| C-C | NC(=O)C1CCC[CH]N1 + benzyl radical ([CH2]c1ccccc1) | 308.4 |

**c1ccc(C2CCC(c3ccccc3)CC2)cc1**

| bond | radicals formed | enthalpy of homolysis (kJ/mol) |
| --- | --- | --- |
| C-H | [c]1ccc(C2CCC(c3ccccc3)CC2)cc1 + hydrogen atom ([H]) | 472.1 |
| C-H | [c]1cccc(C2CCC(c3ccccc3)CC2)c1 + hydrogen atom ([H]) | 469.9 |
| C-H | [c]1ccccc1C1CCC(c2ccccc2)CC1 + hydrogen atom ([H]) | 467.7 |
| C-C | phenyl radical ([c]1ccccc1) + [CH]1CCC(c2ccccc2)CC1 | 427.0 |
| C-H | [CH]1CC(c2ccccc2)CCC1c1ccccc1 + hydrogen atom ([H]) | 413.7 |
| C-H | c1ccc([C]2CCC(c3ccccc3)CC2)cc1 + hydrogen atom ([H]) | 370.2 |

**N#CC1COC(C2CC2)C1**

| bond | radicals formed | enthalpy of homolysis (kJ/mol) |
| --- | --- | --- |
| C-C | [C]#N + [CH]1COC(C2CC2)C1 | 493.9 |
| C-H | N#CC1COC(C2[CH]C2)C1 + hydrogen atom ([H]) | 457.1 |
| C-H | N#CC1COC([C]2CC2)C1 + hydrogen atom ([H]) | 449.8 |
| C-H | N#CC1[CH]C(C2CC2)OC1 + hydrogen atom ([H]) | 419.5 |
| C-C | N#CC1C[CH]OC1 + [CH]1CC1 | 400.2 |
| C-H | N#CC1[CH]OC(C2CC2)C1 + hydrogen atom ([H]) | 396.2 |
| C-H | N#CC1CO[C](C2CC2)C1 + hydrogen atom ([H]) | 386.3 |
| C-H | N#C[C]1COC(C2CC2)C1 + hydrogen atom ([H]) | 375.1 |

**ClCc1ccncc1**

| bond | radicals formed | enthalpy of homolysis (kJ/mol) |
| --- | --- | --- |
| C-H | ClCc1[c]cncc1 + hydrogen atom ([H]) | 475.6 |
| C-H | ClCc1c[c]ncc1 + hydrogen atom ([H]) | 449.9 |
| C-C | [CH2]Cl + [c]1ccncc1 | 416.6 |
| C-H | Cl[CH]c1ccncc1 + hydrogen atom ([H]) | 361.6 |
| C-Cl | chlorine atom ([Cl]) + [CH2]c1ccncc1 | 299.2 |

**Cc1occc1O**

| bond | radicals formed | enthalpy of homolysis (kJ/mol) |
| --- | --- | --- |
| C-H | Cc1oc[c]c1O + hydrogen atom ([H]) | 501.6 |
| C-C | methyl radical ([CH3]) + Oc1[c]occ1 | 475.9 |
| C-O | Cc1[c]cco1 + hydroxyl radical ([OH]) | 471.5 |
| C-H | [CH2]c1occc1O + hydrogen atom ([H]) | 353.9 |
| O-H | Cc1occc1[O] + hydrogen atom ([H]) | 325.0 |

**CSN1CCC(N(C)C)C1**

| bond | radicals formed | enthalpy of homolysis (kJ/mol) |
| --- | --- | --- |
| C-H | CSN1C[CH]C(N(C)C)C1 + hydrogen atom ([H]) | 413.6 |
| C-H | [CH2]SN1CCC(N(C)C)C1 + hydrogen atom ([H]) | 388.8 |
| C-H | [CH2]N(C)C1CCN(SC)C1 + hydrogen atom ([H]) | 386.9 |
| C-H | CSN1[CH]C(N(C)C)CC1 + hydrogen atom ([H]) | 382.2 |
| C-H | CSN1CC[C](N(C)C)C1 + hydrogen atom ([H]) | 379.7 |
| C-H | CSN1[CH]CC(N(C)C)C1 + hydrogen atom ([H]) | 374.9 |
| C-N | C[N]C1CCN(SC)C1 + methyl radical ([CH3]) | 327.9 |
| C-N | CSN1C[CH]CC1 + C[N]C | 320.6 |
| N-S | C[S] + CN(C)C1CC[N]C1 | 242.3 |
| C-S | methyl radical ([CH3]) + CN(C)C1CCN([S])C1 | 229.9 |